**Conformers, computed (isolated molecules, atoms numbered as in the SMILES, hydrogens last, ±0.1 kcal/mol)**

OC/C=C\C=C/c1ccncc1

conformer  shape                                                                      energy above the lowest (kcal/mol)
1          H13-O1-C2-C3 55°; O1-C2-C3-C4 -124°; C3-C4-C5-C6 -171°; C5-C6-C7-C8 -143°  0.00
2          H13-O1-C2-C3 -56°; O1-C2-C3-C4 123°; C3-C4-C5-C6 -174°; C5-C6-C7-C8 -142°  0.25
3          H13-O1-C2-C3 170°; O1-C2-C3-C4 134°; C3-C4-C5-C6 169°; C5-C6-C7-C8 -39°    0.92
4          H13-O1-C2-C3 -178°; O1-C2-C3-C4 -148°; C3-C4-C5-C6 175°; C5-C6-C7-C8 141°  1.13
5          H13-O1-C2-C3 -64°; O1-C2-C3-C4 120°; C3-C4-C5-C6 -56°; C5-C6-C7-C8 137°    1.52

OC/C=C\C=C\c1ccncc1

conformer  shape                                                                      energy above the lowest (kcal/mol)
1          H13-O1-C2-C3 -55°; O1-C2-C3-C4 118°; C3-C4-C5-C6 -180°; C5-C6-C7-C8 -176°  0.00
2          H13-O1-C2-C3 -49°; O1-C2-C3-C4 -56°; C3-C4-C5-C6 -178°; C5-C6-C7-C8 9°     0.56
3          H13-O1-C2-C3 174°; O1-C2-C3-C4 139°; C3-C4-C5-C6 178°; C5-C6-C7-C8 -6°     0.96
4          H13-O1-C2-C3 179°; O1-C2-C3-C4 1°; C3-C4-C5-C6 180°; C5-C6-C7-C8 -177°     1.19
5          H13-O1-C2-C3 -63°; O1-C2-C3-C4 141°; C3-C4-C5-C6 37°; C5-C6-C7-C8 12°      2.63

C[C@@H](c1cccnc1)c1nccc(OC(F)(F)F)n1

conformer  shape                                                                              energy above the lowest (kcal/mol)
1          C1-C2-C3-C4 54°; C1-C2-C9-N10 130°; C12-C13-O14-C15 180°; C13-O14-C15-F16 62°      0.00
2          C1-C2-C3-C4 58°; C1-C2-C9-N10 -46°; C12-C13-O14-C15 177°; C13-O14-C15-F16 63°      0.64
3          C1-C2-C3-C4 -122°; C1-C2-C9-N10 137°; C12-C13-O14-C15 -179°; C13-O14-C15-F16 179°  0.74
4          C1-C2-C3-C4 -126°; C1-C2-C9-N10 -39°; C12-C13-O14-C15 178°; C13-O14-C15-F16 63°    1.01
5          C1-C2-C3-C4 55°; C1-C2-C9-N10 130°; C12-C13-O14-C15 2°; C13-O14-C15-F16 179°       1.97

CC(=O)O/C=C/[C@@H]1C[C@@H]1CN

conformer  shape                                                                                              energy above the lowest (kcal/mol)
1          C1-C2-O4-C5 178°; C2-O4-C5-C6 178°; C5-C6-C7-C8 -150°; C8-C9-C10-N11 -150°; C9-C10-N11-H23 63°     0.00
2          C1-C2-O4-C5 -179°; C2-O4-C5-C6 -178°; C5-C6-C7-C8 -16°; C8-C9-C10-N11 -154°; C9-C10-N11-H23 66°    0.41
3          C1-C2-O4-C5 179°; C2-O4-C5-C6 -178°; C5-C6-C7-C8 -18°; C8-C9-C10-N11 -152°; C9-C10-N11-H23 -58°    0.66
4          C1-C2-O4-C5 -179°; C2-O4-C5-C6 -171°; C5-C6-C7-C8 -27°; C8-C9-C10-N11 -151°; C9-C10-N11-H23 -179°  1.15
5          C1-C2-O4-C5 -180°; C2-O4-C5-C6 177°; C5-C6-C7-C8 154°; C8-C9-C10-N11 85°; C9-C10-N11-H23 -54°      2.77

CC(=O)O/C=C\[C@@H]1C[C@@H]1CN

conformer  shape                                                                                               energy above the lowest (kcal/mol)
1          C1-C2-O4-C5 180°; C2-O4-C5-C6 179°; C5-C6-C7-C8 -153°; C8-C9-C10-N11 -151°; C9-C10-N11-H23 -179°    0.00
2          C1-C2-O4-C5 -180°; C2-O4-C5-C6 -177°; C5-C6-C7-C8 -157°; C8-C9-C10-N11 -151°; C9-C10-N11-H23 -179°  0.02
3          C1-C2-O4-C5 179°; C2-O4-C5-C6 178°; C5-C6-C7-C8 -153°; C8-C9-C10-N11 -148°; C9-C10-N11-H23 -62°     0.20
4          C1-C2-O4-C5 -180°; C2-O4-C5-C6 -180°; C5-C6-C7-C8 -152°; C8-C9-C10-N11 88°; C9-C10-N11-H23 -62°     0.98
5          C1-C2-O4-C5 179°; C2-O4-C5-C6 177°; C5-C6-C7-C8 -66°; C8-C9-C10-N11 -149°; C9-C10-N11-H23 -59°      2.33

Cc1ccc2ccc(C=O)nc2c1

conformer  shape               energy above the lowest (kcal/mol)
1          C7-C8-C9-O10 0°     0.00
2          C7-C8-C9-O10 -178°  4.95